Relaxed molecules: calculated positions (Å); atoms in no particular order

atom x y z
C1 -0.05 1.05 1.17
C2 -2.74 0.32 1.07
H3 -0.55 0.52 -0.90
O4 -1.03 2.91 0.01
H5 -2.90 1.31 0.64
H6 1.96 -0.63 0.43
H7 0.70 -0.99 -2.39
H8 -3.62 0.04 1.65
O9 2.78 -1.24 -2.06
H10 1.95 -3.16 -2.43
H11 -2.59 -0.42 0.28
C12 1.42 -1.18 -1.60
H13 2.54 -2.86 -0.71
C14 1.21 -0.47 -0.34
S15 -1.36 0.32 2.22
C16 -0.50 2.48 1.01
C17 2.15 -2.45 -1.64
H18 0.84 1.01 1.80
C19 0.17 0.34 -0.12
H20 -0.37 3.11 1.91

SMILES: CS[C@H](C=O)/C=C/[C@@H]1CO1


atom x y z
H1 1.54 -3.50 -0.90
H2 -2.21 -2.92 -2.59
H3 1.69 2.28 -0.49
C4 -2.40 -2.08 -1.94
C5 0.68 1.93 1.37
C6 -1.33 -1.97 -0.90
C7 1.01 -1.70 -0.83
O8 -1.46 -1.80 0.27
O9 -0.08 -2.15 -1.50
H10 -0.03 2.73 -0.50
C11 0.31 0.66 -0.74
H12 -2.37 -1.17 -2.53
H13 -3.36 -2.18 -1.45
H14 -1.42 2.18 1.67
H15 -0.89 0.51 1.67
H16 -0.55 1.53 3.08
C17 0.69 2.00 -0.14
C18 1.77 2.22 2.08
H19 1.76 2.17 3.16
O20 1.92 -2.67 -0.62
H21 2.70 2.51 1.61
C22 -0.61 1.52 1.99
H23 2.14 -0.23 0.08
C24 1.23 -0.43 -0.46
O25 -0.73 0.54 -1.38

SMILES: C=C(C)CC(=O)/C=C(/O)OC(C)=O


atom x y z
H1 3.87 -1.11 0.83
H2 -3.32 0.79 0.65
N3 -1.33 0.19 0.67
C4 -0.06 0.61 0.96
H5 -2.59 -1.44 0.51
H6 -2.67 0.52 2.28
H7 5.61 0.90 1.51
C8 -1.24 -1.46 -1.14
O9 2.46 1.76 1.46
H10 0.00 1.64 1.28
C11 2.38 0.45 1.11
H12 4.00 3.06 1.94
C13 3.63 -0.09 1.08
C14 4.54 0.95 1.43
H15 -2.70 -0.37 -4.11
H16 -1.24 -2.53 -1.36
C17 -2.44 0.90 1.27
C18 1.08 -0.11 0.85
C19 -1.55 -1.20 0.33
H20 -0.94 -1.85 0.96
H21 1.07 -1.15 0.54
H22 -2.19 1.95 1.35
H23 -1.40 -1.58 -3.87
O24 -3.34 -0.44 -1.66
C25 -1.84 -0.65 -3.50
H26 -0.24 -1.09 -1.40
C27 3.78 2.05 1.66
C28 -2.25 -0.81 -2.06
H29 -1.07 0.12 -3.56

SMILES: CC(=O)CCN(C)/C=C/c1ccco1


atom x y z
H1 -1.07 2.94 -0.77
C2 -2.30 -0.91 -0.85
H3 -2.38 -2.03 -2.67
H4 -3.52 -2.56 -1.41
H5 -0.06 0.79 2.33
H6 1.36 1.82 2.15
C7 -0.75 0.84 -0.47
H8 -1.23 0.83 0.51
H9 -0.17 -1.42 1.09
O10 -3.09 -0.41 -0.09
H11 -2.36 1.92 -1.41
C12 0.77 0.86 -0.35
H13 -1.79 -2.93 -1.28
C14 2.89 0.11 0.67
H15 1.09 -1.87 -0.06
C16 1.02 0.78 2.15
C17 -2.52 -2.19 -1.60
C18 1.38 0.09 0.84
H19 3.19 -0.39 -0.25
H20 1.18 0.47 -1.28
H21 3.27 1.14 0.63
H22 1.09 1.90 -0.27
H23 1.42 -1.89 1.68
H24 3.38 -0.39 1.51
O25 -1.10 -0.40 -1.14
H26 1.48 0.27 2.99
C27 0.90 -1.36 0.89
C28 -1.28 2.00 -1.28
H29 -0.81 2.02 -2.26

SMILES: CC(=O)O[C@H](C)CC(C)(C)C


atom x y z
H1 1.41 -0.12 -0.37
H2 -2.02 -2.86 0.60
H3 2.03 3.65 -2.45
N4 -0.49 -1.50 1.11
C5 1.08 3.40 -1.99
O6 1.27 2.11 -1.40
H7 0.80 -2.69 -0.07
H8 0.82 4.13 -1.22
C9 -1.72 -2.20 1.41
H10 -2.51 -1.47 1.58
H11 -1.50 0.22 0.56
H12 1.58 -1.72 1.19
H13 -1.59 -2.79 2.31
H14 0.28 3.37 -2.73
C15 0.70 -2.31 0.95
O16 -0.85 2.27 -0.65
H17 0.64 -3.15 1.64
C18 -0.55 -0.30 0.48
C19 0.44 0.31 -0.20
C20 0.18 1.64 -0.75

SMILES: COC(=O)/C=C/N(C)C


atom x y z
H1 1.46 -2.22 -0.46
C2 1.81 -0.36 1.50
O3 2.38 -1.30 1.97
H4 0.13 -2.13 -2.43
O5 -0.15 -1.63 -1.66
C6 1.50 1.73 0.67
H7 2.02 2.34 -0.06
C8 -0.23 -1.62 0.75
H9 -0.63 2.76 -0.25
C10 -1.82 1.30 -1.22
O11 2.44 0.80 1.22
H12 0.68 0.51 -0.88
C13 0.35 -0.26 1.10
H14 -0.03 -2.28 1.59
H15 -1.48 1.71 0.86
C16 0.36 0.90 0.09
H17 1.14 2.38 1.48
H18 -1.26 1.37 -2.16
H19 -2.65 1.99 -1.28
H20 -1.31 -1.55 0.63
H21 0.08 -3.33 -0.49
H22 -0.17 0.10 2.00
H23 -1.71 -0.63 -1.36
O24 -2.37 0.00 -1.06
C25 -0.91 1.72 -0.07
C26 0.36 -2.28 -0.48

SMILES: O=C1OC[C@H](CCO)[C@H]1CCO